Reaction thermochemistry (computed, isolated molecules, 298.15 K, ±2 to 5 kJ/mol)

{"reaction": "CC(=O)OCCC(C)C(F)(F)F + C -> CC(C)C(F)(F)F + CCOC(C)=O", "type": "exchange of groups with methane", "heat_of_reaction_kj_per_mol": 6.7, "gibbs_energy_of_reaction_kj_per_mol": -4.6}
{"reaction": "CC(=O)OCCC(C)C(F)(F)F + ClCl -> CC(=O)OCCC(C)(Cl)C(F)(F)F + Cl", "type": "chlorination of a saturated carbon", "heat_of_reaction_kj_per_mol": -111.9, "gibbs_energy_of_reaction_kj_per_mol": -105.8}
{"reaction": "O=P(O)(O)Oc1cccc(CO)c1 + O[N+](=O)[O-] -> O=[N+]([O-])c1ccc(OP(=O)(O)O)cc1CO + O", "type": "nitration of the aromatic ring with nitric acid", "heat_of_reaction_kj_per_mol": -121.9, "gibbs_energy_of_reaction_kj_per_mol": -111.6}
{"reaction": "O=P(O)(O)Oc1cccc(CO)c1 + O[N+](=O)[O-] -> O=[N+]([O-])c1ccc(CO)cc1OP(=O)(O)O + O", "type": "nitration of the aromatic ring with nitric acid", "heat_of_reaction_kj_per_mol": -109.5, "gibbs_energy_of_reaction_kj_per_mol": -100.9}
{"reaction": "COC(O)C=CC=O + CO -> COC(O)C=CC(O)OC", "type": "addition of methanol to the carbonyl group", "heat_of_reaction_kj_per_mol": -35.3, "gibbs_energy_of_reaction_kj_per_mol": 18.2}
{"reaction": "COC(O)C=CC=O + O -> COC(O)CC(O)C=O", "type": "addition of water to the C=C bond", "heat_of_reaction_kj_per_mol": -54.2, "gibbs_energy_of_reaction_kj_per_mol": -3.2}
{"reaction": "COc1ncccc1OC(C)=O + O[N+](=O)[O-] -> COc1ncc([N+](=O)[O-])cc1OC(C)=O + O", "type": "nitration of the aromatic ring with nitric acid", "heat_of_reaction_kj_per_mol": -121.1, "gibbs_energy_of_reaction_kj_per_mol": -115.2}
{"reaction": "COc1ncccc1OC(C)=O + ClCl -> COc1ncccc1OC(=O)CCl + Cl", "type": "chlorination of a saturated carbon", "heat_of_reaction_kj_per_mol": -95.2, "gibbs_energy_of_reaction_kj_per_mol": -91.8}
{"reaction": "CC(C)(C)c1ccnc(C(=O)O)c1 + O[N+](=O)[O-] -> CC(C)(C)c1ccnc(C(=O)O)c1[N+](=O)[O-] + O", "type": "nitration of the aromatic ring with nitric acid", "heat_of_reaction_kj_per_mol": -68.1, "gibbs_energy_of_reaction_kj_per_mol": -59.8}
{"reaction": "CC(C)(C)c1ccnc(C(=O)O)c1 + O[N+](=O)[O-] -> CC(C)(C)c1cc(C(=O)O)nc([N+](=O)[O-])c1 + O", "type": "nitration of the aromatic ring with nitric acid", "heat_of_reaction_kj_per_mol": -115.2, "gibbs_energy_of_reaction_kj_per_mol": -109.5}
{"reaction": "CC(=O)OC=Cc1ccccc1 + O -> CC(=O)O + OC=Cc1ccccc1", "type": "hydrolysis of the C(=O)-O bond", "heat_of_reaction_kj_per_mol": -0.3, "gibbs_energy_of_reaction_kj_per_mol": -6.2}
{"reaction": "CC(=O)OC=Cc1ccccc1 + O[N+](=O)[O-] -> CC(=O)OC=Cc1ccccc1[N+](=O)[O-] + O", "type": "nitration of the aromatic ring with nitric acid", "heat_of_reaction_kj_per_mol": -115.8, "gibbs_energy_of_reaction_kj_per_mol": -106.4}
{"reaction": "N#CCCN=Cc1ccc(C#N)cc1 + C -> C#N + Cc1ccc(C=NCCC#N)cc1", "type": "exchange of groups with methane", "heat_of_reaction_kj_per_mol": 33.9, "gibbs_energy_of_reaction_kj_per_mol": 29.2}
{"reaction": "N#CCCN=Cc1ccc(C#N)cc1 + ClCl -> N#CCC(Cl)N=Cc1ccc(C#N)cc1 + Cl", "type": "chlorination of a saturated carbon", "heat_of_reaction_kj_per_mol": -127.0, "gibbs_energy_of_reaction_kj_per_mol": -123.8}
{"reaction": "O=C(Cc1nc(S(=O)(=O)c2ccnnc2)n[nH]1)c1ncsn1 + O[N+](=O)[O-] -> O=C(Cc1nc(S(=O)(=O)c2cnnc([N+](=O)[O-])c2)n[nH]1)c1ncsn1 + O", "type": "nitration of the aromatic ring with nitric acid", "heat_of_reaction_kj_per_mol": -99.8, "gibbs_energy_of_reaction_kj_per_mol": -92.2}
{"reaction": "O=C(Cc1nc(S(=O)(=O)c2ccnnc2)n[nH]1)c1ncsn1 + NO -> O=S(=O)(c1ccnnc1)c1n[nH]c(CC(=NO)c2ncsn2)n1 + O", "type": "oxime formation", "heat_of_reaction_kj_per_mol": -53.1, "gibbs_energy_of_reaction_kj_per_mol": -43.3}